# Conformers, computed (gas phase, atoms numbered as in the SMILES, hydrogens last, from a machine-learned potential, ±0.004 eV)

## S[C@H]1CCC[C@H](Br)N1

conformer,shape,relative energy (eV)
1,H9-S1-C2-C3 -59°; S1 on C2 equatorial; Br7 on C6 axial,0.000
2,H9-S1-C2-C3 153°; S1 on C2 equatorial; Br7 on C6 axial,0.059
3,H9-S1-C2-C3 167°; S1 on C2 axial; Br7 on C6 equatorial,0.240
4,H9-S1-C2-C3 -54°; S1 on C2 axial; Br7 on C6 equatorial,0.258
5,H9-S1-C2-C3 64°; S1 on C2 axial; Br7 on C6 equatorial,0.282

## S[C@H]1CCC[C@@H](Br)N1

conformer,shape,relative energy (eV)
1,H9-S1-C2-C3 -64°; S1 on C2 equatorial; Br7 on C6 equatorial,0.000
2,H9-S1-C2-C3 -178°; S1 on C2 equatorial; Br7 on C6 equatorial,0.056
3,H9-S1-C2-C3 87°; S1 on C2 equatorial; Br7 on C6 equatorial,0.074
4,H9-S1-C2-C3 30°; S1 on C2 equatorial; Br7 on C6 equatorial,0.122
5,H9-S1-C2-C3 -43°; S1 on C2 equatorial; Br7 on C6 equatorial,0.122

## S[C@H]1CCC[C@H](C2CC2)N1

conformer,shape,relative energy (eV)
1,H11-S1-C2-C3 -55°; C5-C6-C7-C8 156°; S1 on C2 axial; C7 on C6 equatorial,0.000
2,H11-S1-C2-C3 70°; C5-C6-C7-C8 157°; S1 on C2 axial; C7 on C6 equatorial,0.027
3,H11-S1-C2-C3 75°; C5-C6-C7-C8 -76°; S1 on C2 axial; C7 on C6 equatorial,0.112
4,H11-S1-C2-C3 -52°; C5-C6-C7-C8 24°; S1 on C2 axial; C7 on C6 equatorial,0.121
5,H11-S1-C2-C3 -176°; C5-C6-C7-C8 86°; S1 on C2 axial; C7 on C6 equatorial,0.156

## S[C@H]1CCC[C@@H](C2CC2)N1

conformer,shape,relative energy (eV)
1,H11-S1-C2-C3 -64°; C5-C6-C7-C8 -155°; S1 on C2 equatorial; C7 on C6 equatorial,0.000
2,H11-S1-C2-C3 84°; C5-C6-C7-C8 -156°; S1 on C2 equatorial; C7 on C6 equatorial,0.069
3,H11-S1-C2-C3 -62°; C5-C6-C7-C8 78°; S1 on C2 equatorial; C7 on C6 equatorial,0.070
4,H11-S1-C2-C3 -177°; C5-C6-C7-C8 -157°; S1 on C2 equatorial; C7 on C6 equatorial,0.097
5,H11-S1-C2-C3 -63°; C5-C6-C7-C8 -26°; S1 on C2 equatorial; C7 on C6 equatorial,0.111

## S[C@H]1CCC[C@H](S)N1

conformer,shape,relative energy (eV)
1,H9-S1-C2-C3 168°; C5-C6-S7-H18 -62°; S1 on C2 axial; S7 on C6 equatorial,0.000
2,H9-S1-C2-C3 168°; C5-C6-S7-H18 152°; S1 on C2 axial; S7 on C6 equatorial,0.075
3,H9-S1-C2-C3 -51°; C5-C6-S7-H18 159°; S1 on C2 axial; S7 on C6 equatorial,0.086
4,H9-S1-C2-C3 -43°; C5-C6-S7-H18 -177°; S1 on C2 equatorial; S7 on C6 axial,0.177
5,H9-S1-C2-C3 180°; C5-C6-S7-H18 -42°; S1 on C2 equatorial; S7 on C6 axial,0.194

## S[C@H]1CCC[C@@H](S)N1

conformer,shape,relative energy (eV)
1,H9-S1-C2-C3 -63°; C5-C6-S7-H18 63°; S1 on C2 equatorial; S7 on C6 equatorial,0.000
2,H9-S1-C2-C3 166°; C5-C6-S7-H18 63°; S1 on C2 equatorial; S7 on C6 equatorial,0.070
3,H9-S1-C2-C3 86°; C5-C6-S7-H18 64°; S1 on C2 equatorial; S7 on C6 equatorial,0.071
4,H9-S1-C2-C3 85°; C5-C6-S7-H18 -85°; S1 on C2 equatorial; S7 on C6 equatorial,0.144
5,H9-S1-C2-C3 161°; C5-C6-S7-H18 -162°; S1 on C2 equatorial; S7 on C6 equatorial,0.149